Calculated positions (Å) and forces (eV/Å, ±0.009), distorted molecules. Atoms in the order of the SMILES, hydrogens last

CO[C@H]1CCC[C@@H](N[N+](=O)[O-])C1

Energy above the relaxed shape: 2.297 eV

C1: at (2.724, 1.710, -0.559); force (0.020, -0.008, -0.031)
O2: at (1.773, 1.692, 0.483); force (-0.042, 0.000, 0.022)
C3: at (1.030, 0.492, 0.550); force (0.007, -0.007, 0.034)
C4: at (0.386, 0.436, 1.922); force (0.020, -0.019, 0.019)
C5: at (-0.481, -0.809, 2.076); force (0.088, 0.012, -0.091)
C6: at (-1.539, -0.892, 0.981); force (-0.298, -0.135, -0.219)
C7: at (-0.879, -0.842, -0.388); force (4.197, -0.512, 1.542)
N8: at (-1.718, -1.154, -1.405); force (-11.905, 5.611, -0.088)
N9: at (-1.538, -1.055, -2.713); force (2.936, -1.414, -1.300)
O10: at (-2.337, -0.666, -3.548); force (-0.172, 0.160, 1.192)
O11: at (-0.458, -1.576, -2.932); force (1.650, -0.322, -2.172)
C12: at (-0.033, 0.420, -0.541); force (-0.121, 0.052, -0.121)
H13: at (3.423, 0.873, -0.465); force (0.002, -0.001, -0.002)
H14: at (3.271, 2.644, -0.474); force (-0.001, -0.005, 0.005)
H15: at (2.257, 1.665, -1.546); force (-0.004, 0.006, 0.002)
H16: at (1.714, -0.362, 0.438); force (-0.015, 0.008, -0.014)
H17: at (-0.221, 1.336, 2.047); force (-0.009, 0.009, 0.002)
H18: at (1.166, 0.463, 2.684); force (-0.012, 0.002, -0.011)
H19: at (-0.959, -0.812, 3.055); force (-0.038, 0.008, -0.016)
H20: at (0.149, -1.701, 2.031); force (-0.007, 0.006, 0.004)
H21: at (-2.231, -0.049, 1.077); force (-0.016, 0.007, -0.079)
H22: at (-2.124, -1.807, 1.073); force (-0.012, -0.002, 0.004)
H23: at (-0.251, -1.723, -0.516); force (1.169, 0.005, 1.042)
H24: at (-2.656, -0.232, -1.361); force (2.588, -3.479, 0.288)
H25: at (0.424, 0.435, -1.531); force (0.005, -0.007, 0.009)
H26: at (-0.677, 1.300, -0.448); force (-0.033, 0.028, -0.027)

C[S@](=O)/C=C\N

Energy above the relaxed shape: 0.651 eV

C1: at (-1.068, 1.490, -0.649); force (-0.231, -0.437, -0.540)
S2: at (-1.082, 0.601, 0.926); force (2.151, -1.357, -0.903)
O3: at (0.194, 1.045, 1.621); force (-0.793, -0.100, -0.081)
C4: at (-0.668, -1.057, 0.195); force (2.238, 2.059, 0.794)
C5: at (0.648, -1.428, -0.033); force (-4.219, -1.816, -0.550)
N6: at (1.732, -0.701, 0.026); force (2.316, 4.190, 3.096)
H7: at (-0.074, 1.400, -1.178); force (-1.160, -0.129, 0.703)
H8: at (-1.254, 2.526, -0.362); force (-0.103, 0.017, -0.338)
H9: at (-1.923, 1.041, -1.238); force (1.000, 0.734, 0.426)
H10: at (-1.481, -1.687, 0.052); force (-1.095, -1.128, -0.218)
H11: at (0.764, -2.441, -0.431); force (0.032, 0.215, 0.186)
H12: at (1.617, 0.154, 0.771); force (0.125, -2.274, -2.327)
H13: at (2.601, -1.197, 0.182); force (-0.263, 0.023, -0.246)

COc1ccc(/C=N\CCCO)cc1

Energy above the relaxed shape: 0.699 eV

C1: at (-3.745, -0.538, -3.784); force (-1.846, -0.038, 0.684)
O2: at (-2.990, 0.461, -3.158); force (-0.238, 0.698, -0.741)
C3: at (-1.958, 0.088, -2.410); force (-0.005, -1.638, 0.714)
C4: at (-1.645, -1.250, -2.095); force (-0.618, 0.780, -0.751)
C5: at (-0.572, -1.492, -1.267); force (0.233, -3.285, -0.193)
C6: at (0.202, -0.499, -0.716); force (0.711, -0.116, 0.990)
C7: at (1.326, -0.921, 0.208); force (-2.143, -2.526, -5.306)
N8: at (1.809, -0.400, 1.175); force (1.894, 2.906, 4.936)
C9: at (1.244, 0.816, 1.788); force (-0.009, -0.028, -0.939)
C10: at (1.446, 0.786, 3.282); force (0.776, 2.182, -0.041)
C11: at (2.915, 0.742, 3.687); force (0.261, -0.800, 0.274)
O12: at (3.499, -0.555, 3.443); force (0.810, 1.702, 3.211)
C13: at (-0.136, 0.813, -1.037); force (1.125, 0.653, 1.303)
C14: at (-1.217, 1.084, -1.834); force (0.618, 1.461, -0.092)
H15: at (-3.163, -1.179, -4.434); force (0.201, -0.115, -0.073)
H16: at (-4.278, -1.133, -2.988); force (0.514, 0.264, -0.900)
H17: at (-4.521, 0.004, -4.364); force (0.602, -0.462, 0.279)
H18: at (-2.229, -2.056, -2.525); force (0.226, 0.053, 0.185)
H19: at (-0.339, -2.618, -1.116); force (-0.161, 2.110, 0.076)
H20: at (1.796, -1.869, -0.099); force (-0.266, 0.133, -0.108)
H21: at (1.761, 1.693, 1.344); force (-0.173, -0.411, 0.331)
H22: at (0.179, 0.909, 1.530); force (0.168, 0.022, 0.146)
H23: at (1.035, 1.741, 3.681); force (0.131, -0.537, -0.178)
H24: at (0.913, 0.004, 3.738); force (-0.666, -1.172, 0.528)
H25: at (3.479, 1.520, 3.152); force (-0.099, -0.085, 0.103)
H26: at (3.017, 0.906, 4.764); force (-0.021, 0.109, -0.219)
H27: at (3.182, -0.754, 2.618); force (-1.064, -1.207, -3.389)
H28: at (0.466, 1.636, -0.579); force (-0.730, -0.721, -0.700)
H29: at (-1.438, 2.116, -2.050); force (-0.236, 0.068, -0.130)

CO/C(CP(C)C)=N/CF

Energy above the relaxed shape: 1.560 eV

C1: at (0.408, 2.269, 1.345); force (0.003, 0.299, 0.065)
O2: at (0.655, 0.882, 1.112); force (-1.294, -0.480, -0.335)
C3: at (-0.427, 0.131, 0.846); force (-4.032, 2.960, 0.275)
C4: at (-0.050, -1.291, 0.597); force (-0.481, 0.294, 0.105)
P5: at (0.798, -1.643, -1.034); force (0.011, 0.040, -0.139)
C6: at (0.160, -0.292, -2.098); force (-0.010, -0.019, 0.011)
C7: at (2.473, -0.974, -0.693); force (-0.025, 0.025, 0.044)
N8: at (-1.807, 0.785, 0.800); force (10.517, -0.546, 0.745)
C9: at (-2.719, -0.148, 0.573); force (-4.097, -1.380, -0.162)
F10: at (-2.650, -0.819, -0.649); force (0.266, -0.247, -0.413)
H11: at (1.384, 2.707, 1.528); force (-0.010, -0.005, -0.003)
H12: at (-0.241, 2.402, 2.206); force (-0.017, -0.062, 0.000)
H13: at (-0.065, 2.722, 0.478); force (-0.006, -0.060, -0.016)
H14: at (0.649, -1.616, 1.369); force (0.005, 0.083, 0.015)
H15: at (-0.932, -1.924, 0.640); force (-0.030, -0.005, -0.009)
H16: at (-0.898, -0.443, -2.296); force (-0.003, 0.012, 0.019)
H17: at (0.700, -0.333, -3.043); force (0.023, -0.006, -0.009)
H18: at (0.304, 0.694, -1.652); force (-0.006, -0.016, -0.024)
H19: at (2.968, -1.591, 0.055); force (0.011, -0.011, 0.015)
H20: at (2.448, 0.059, -0.347); force (0.010, -0.010, -0.019)
H21: at (3.055, -1.034, -1.612); force (-0.007, 0.004, -0.014)
H22: at (-3.605, 0.478, 0.529); force (-0.929, -0.694, -0.093)
H23: at (-2.838, -0.913, 1.344); force (0.101, -0.176, -0.059)

C=CC/C=C(\O)Cc1ccc(C)cc1

Energy above the relaxed shape: 2.273 eV

C1: at (4.278, 1.440, -2.258); force (0.410, -1.542, 1.141)
C2: at (3.722, 0.685, -1.281); force (-1.921, 6.477, -0.446)
C3: at (2.657, 1.316, -0.339); force (0.834, 3.381, -2.679)
C4: at (1.294, 0.784, -0.448); force (0.991, -0.943, 3.707)
C5: at (0.526, 0.692, -1.463); force (0.765, 0.423, -5.683)
O6: at (1.046, 1.091, -2.761); force (-8.118, -1.945, 0.855)
C7: at (-0.788, 0.093, -1.655); force (-2.836, 0.331, 0.154)
C8: at (-1.424, -0.414, -0.363); force (1.136, 2.129, -1.125)
C9: at (-1.189, -1.723, -0.018); force (-3.555, 1.434, 4.762)
C10: at (-1.804, -2.100, 1.283); force (1.649, -0.507, -2.020)
C11: at (-2.435, -1.211, 2.136); force (0.415, -1.266, -0.549)
C12: at (-2.983, -1.696, 3.458); force (-0.218, 2.651, -1.140)
C13: at (-2.538, 0.083, 1.697); force (-1.428, 3.342, 0.251)
C14: at (-2.047, 0.566, 0.463); force (0.268, -6.357, 2.340)
H15: at (4.182, 2.502, -2.343); force (-0.286, 0.351, 0.164)
H16: at (5.001, 0.970, -2.892); force (0.193, -0.116, -0.539)
H17: at (3.728, -0.295, -1.240); force (0.734, -4.758, 0.061)
H18: at (3.001, 1.327, 0.648); force (0.402, -0.363, 1.562)
H19: at (2.575, 2.503, -0.583); force (0.449, -2.510, 0.303)
H20: at (0.924, 0.336, 0.455); force (-0.368, 0.016, 0.363)
H21: at (1.882, 1.302, -2.712); force (6.838, 1.637, 0.692)
H22: at (-1.508, 0.855, -2.100); force (1.025, -0.665, 0.382)
H23: at (-0.814, -0.736, -2.362); force (0.599, 0.107, -0.213)
H24: at (-0.762, -2.393, -0.668); force (1.018, -1.475, -1.164)
H25: at (-1.716, -3.125, 1.616); force (0.056, -0.151, -0.091)
H26: at (-2.821, -2.708, 3.556); force (0.553, -2.101, 0.547)
H27: at (-2.530, -1.083, 4.224); force (0.112, -0.263, 0.520)
H28: at (-4.045, -1.517, 3.487); force (-0.462, 0.071, 0.096)
H29: at (-3.147, 0.821, 2.338); force (1.121, -1.095, -0.893)
H30: at (-2.215, 1.517, 0.233); force (-0.373, 3.712, -1.355)

CO/C(CC(F)(F)F)=N/C[S@](C)=O

Energy above the relaxed shape: 0.220 eV

C1: at (-2.311, 0.316, 1.419); force (-0.298, 0.606, 0.733)
O2: at (-1.071, 1.004, 1.391); force (0.851, -0.193, -0.189)
C3: at (-0.220, 0.620, 0.409); force (-1.347, 0.286, -0.081)
C4: at (1.028, 1.463, 0.466); force (-0.680, -0.572, 0.981)
C5: at (0.947, 2.730, -0.294); force (-2.203, 0.589, 0.047)
F6: at (-0.097, 3.519, 0.149); force (1.171, -0.562, -0.370)
F7: at (0.689, 2.509, -1.599); force (0.385, 0.188, 0.211)
F8: at (2.060, 3.409, -0.172); force (0.461, 0.533, -0.207)
N9: at (-0.633, -0.248, -0.440); force (1.252, -0.075, 0.059)
C10: at (0.314, -0.679, -1.448); force (0.178, 0.429, 0.350)
S11: at (1.449, -2.013, -0.865); force (-0.519, 0.395, -0.683)
C12: at (0.165, -3.153, -0.399); force (-0.548, -0.211, 1.048)
O13: at (2.036, -1.462, 0.366); force (0.386, 0.055, 0.729)
H14: at (-2.845, 0.750, 2.275); force (0.110, -0.179, -0.382)
H15: at (-2.174, -0.741, 1.565); force (0.113, -0.362, -0.008)
H16: at (-2.830, 0.495, 0.496); force (-0.376, -0.030, -0.318)
H17: at (1.843, 0.909, 0.093); force (1.017, -0.624, -0.354)
H18: at (1.214, 1.682, 1.521); force (0.040, 0.096, -0.258)
H19: at (-0.198, -1.056, -2.302); force (-0.561, -0.464, -0.621)
H20: at (0.971, 0.108, -1.823); force (0.138, -0.024, 0.185)
H21: at (0.609, -4.037, 0.073); force (0.079, 0.376, -0.038)
H22: at (-0.529, -2.646, 0.300); force (0.477, -0.294, -0.341)
H23: at (-0.384, -3.489, -1.262); force (-0.124, 0.035, -0.491)